Reaction enthalpies from bond strengths (computed, isolated molecules, 298.15 K, bond dissociation enthalpies in kcal/mol, from a machine-learned potential, ±0.5 kcal/mol):

N#Cc1ccc(C2C=N2)cc1 + chloromethane, CCl → Cc1ccc(C#N)cc1 + ClC1C=N1: ΔH 0.7 kcal/mol
  broken: C-C in N#Cc1ccc(C2C=N2)cc1 109.7, C-Cl in chloromethane, CCl 83.6
  formed: C-C in Cc1ccc(C#N)cc1 104.2, C-Cl in ClC1C=N1 88.4

Nc1ccc(C2C=N2)cc1 + hydrogen chloride, Cl → Nc1ccc(Cl)cc1 + C1=NC1: ΔH 12.0 kcal/mol
  broken: C-C in Nc1ccc(C2C=N2)cc1 109.8, Cl-H in hydrogen chloride, Cl 103.0
  formed: C-Cl in Nc1ccc(Cl)cc1 97.6, C-H in C1=NC1 103.2

[SiH3]C1C=N1 + chloromethane, CCl → C[SiH3] + ClC1C=N1: ΔH -6.4 kcal/mol
  broken: Si-C in [SiH3]C1C=N1 87.2, C-Cl in chloromethane, CCl 83.6
  formed: Si-C in C[SiH3] 88.8, C-Cl in ClC1C=N1 88.4

CC#CC1CC(=O)OC1=O + hydrogen bromide, Br → O=C1CC(Br)C(=O)O1 + propyne, C#CC: ΔH 9.7 kcal/mol
  broken: C-C in CC#CC1CC(=O)OC1=O 115.3, Br-H in hydrogen bromide, Br 87.2
  formed: C-Br in O=C1CC(Br)C(=O)O1 59.4, C-H in propyne, C#CC 133.4